Calculated geometry of CC(C)c1cc(S[C@@]2(NO)CCC[C@H](CO)C2)ccn1, C15H24N2O2S (gas phase, Å, at the energy minimum)

Rotational constants (GHz): 0.683, 0.161, 0.147

44
CC(C)c1cc(S[C@@]2(NO)CCC[C@H](CO)C2)ccn1 C15H24N2O2S
N 0.5318 -0.0605 -2.1711
C 0.3490 2.6548 -0.9855
H -2.9927 -2.4116 5.2508
O 2.6982 1.0950 -4.3355
C 0.1565 -1.6978 0.5317
C 2.6659 0.9113 -1.4268
H -3.3274 -3.2285 3.7172
S 1.7674 -1.1679 0.0293
H 3.5835 2.6346 -2.2236
C 1.7083 3.2357 -1.3697
C -1.6142 -1.7671 2.1625
H -2.5842 -3.3874 -0.4875
C -2.5776 -2.6728 4.2779
C 1.3156 0.3259 -1.0213
H 2.2443 3.5119 -0.4571
C 0.5009 1.3381 -0.2242
C -3.3896 -0.4842 3.3449
H 2.2696 0.2680 -4.0895
H 2.2974 3.0611 -4.1275
C -2.1877 -1.4117 3.5116
C 2.0621 2.1301 -3.6104
H -3.1131 0.4337 2.8263
H 1.5712 4.1548 -1.9436
H 1.5784 -1.6656 -2.2967
H -1.4104 -0.8844 4.0694
H 1.0224 1.5106 0.7197
C -0.6581 -2.4532 -0.3087
H 0.9805 1.9973 -3.6319
C 2.5625 2.2484 -2.1674
C -1.9251 -2.8060 0.1453
H -0.4776 0.9188 0.0222
H 3.2235 0.1947 -2.0290
C -0.3342 -1.3599 1.7906
H 3.2338 1.0691 -0.5070
O 1.1875 -1.0526 -2.9472
H -1.7173 -3.3229 4.4348
H -0.2574 2.4898 -1.8757
H -0.1930 3.3641 -0.3586
H -3.8008 -0.2180 4.3181
H -0.3401 -0.4788 -1.8541
N -2.4039 -2.4753 1.3435
H -4.1642 -0.9845 2.7652
H 0.2749 -0.7818 2.4718
H -0.3167 -2.7750 -1.2830